A distorted molecule, calculated positions (Å) and forces (meV/Å, ±9). Atoms in the order of the SMILES, hydrogens last

**C=C(C)[C@@H]1C=CCC[C@H]1[N+](=O)[O-]**

Energy above the relaxed shape: 649 meV

C1: at (-0.786, -0.235, 2.772); force (-19, 26, 10)
C2: at (-0.302, -0.666, 1.606); force (-6, -60, -64)
C3: at (0.559, -1.891, 1.498); force (3, 19, -4)
C4: at (-0.596, 0.098, 0.335); force (103, -19, -351)
C5: at (-1.252, -0.771, -0.711); force (-411, -881, -2961)
C6: at (-1.048, -0.778, -2.098); force (4477, 6164, 7696)
C7: at (-0.013, 0.279, -2.607); force (-870, -1128, -623)
C8: at (0.374, 1.364, -1.608); force (-316, -277, 117)
C9: at (0.664, 0.717, -0.266); force (66, 14, 29)
N10: at (1.203, 1.743, 0.686); force (17, 3, 24)
O11: at (0.478, 2.687, 0.961); force (8, -8, -5)
O12: at (2.331, 1.572, 1.122); force (-25, 4, -10)
H13: at (-1.389, 0.660, 2.832); force (-10, 2, -2)
H14: at (-0.581, -0.763, 3.693); force (9, -5, 5)
H15: at (1.575, -1.632, 1.196); force (2, -1, -2)
H16: at (0.616, -2.405, 2.454); force (1, -7, 14)
H17: at (0.165, -2.583, 0.752); force (-3, -2, -6)
H18: at (-1.269, 0.921, 0.587); force (-27, 0, -29)
H19: at (-1.983, -1.484, -0.348); force (-33, 10, 244)
H20: at (-1.498, -1.368, -2.697); force (-3062, -4001, -4010)
H21: at (0.879, -0.256, -2.950); force (5, 56, 12)
H22: at (-0.448, 0.738, -3.496); force (136, 128, -48)
H23: at (-0.444, 2.073, -1.482); force (-5, 14, 17)
H24: at (1.246, 1.917, -1.957); force (-21, -65, -49)
H25: at (1.461, -0.018, -0.355); force (-22, 14, -2)